Reaction enthalpies from bond strengths (computed, isolated molecules, 298.15 K, bond dissociation enthalpies in kJ/mol, from a machine-learned potential, ±2 kJ/mol)

COC(C)(O)C(=O)O + water, O -> methyl hydroperoxide, COO + lactic acid, CC(O)C(=O)O; broken O-C in COC(C)(O)C(=O)O 309.6, O-H in water, O 496.4; formed O-O in methyl hydroperoxide, COO 184.3, C-H in lactic acid, CC(O)C(=O)O 341.3; ΔH 806.0 - 525.6 = 280.4 kJ/mol